Calculated isomers (isolated molecules, 298.15 K, ±0.008 eV)

**C3H3N3O2**

isomer,ΔH relative to the lowest isomer listed (eV)
N#CC/N=C/[N+](=O)[O-],0.025
N#CC/N=C\[N+](=O)[O-],0.000

**C8H12ClNO3**

isomer,ΔH relative to the lowest isomer listed (eV)
CC(=O)[C@@H]1CC[C@@H]([N+](=O)[O-])[C@@H](Cl)C1,0.001
CC(=O)[C@@H]1CC[C@@H]([N+](=O)[O-])[C@H](Cl)C1,0.000
CC(=O)[C@@H]1CC[C@H]([N+](=O)[O-])[C@H](Cl)C1,0.065
CC(=O)[C@@H]1CC[C@H]([N+](=O)[O-])[C@@H](Cl)C1,0.028

**C3H6N2O2**

isomer,ΔH relative to the lowest isomer listed (eV)
NC/C=C\ON=O,0.001
NC/C=C/ON=O,0.000

**C5H9NO2**

isomer,ΔH relative to the lowest isomer listed (eV)
CO/C=C/C=N\OC,0.000
CO/C=C/C=N/OC,0.008
CO/C=C\C=N/OC,0.096
CO/C=C\C=N\OC,0.090

**C7H11NO2S**

isomer,ΔH relative to the lowest isomer listed (eV)
C=C(S)CO/C=C/NC(C)=O,0.151
C=C(S)CO/C=C\NC(C)=O,0.000

**C11H19NO2S**

isomer,ΔH relative to the lowest isomer listed (eV)
CC(=O)C[C@@H](C)[C@]1(NC(C)=O)C[C@H](S)C1,0.000
CC(=O)C[C@@H](C)[C@]1(NC(C)=O)C[C@@H](S)C1,0.004